Bond dissociation enthalpies (computed, isolated molecules, 298.15 K, some bonds left out, ±0.5 kcal/mol):

CCNC(=O)CC(C)C:

{"bond": "N-H", "radicals_formed": "CC[N]C(=O)CC(C)C + [H] (hydrogen atom)", "bond_dissociation_enthalpy_kcal_per_mol": 107.9}
{"bond": "C-H", "radicals_formed": "[CH2]CNC(=O)CC(C)C + [H] (hydrogen atom)", "bond_dissociation_enthalpy_kcal_per_mol": 102.2}
{"bond": "C-H", "radicals_formed": "[CH2]C(C)CC(=O)NCC + [H] (hydrogen atom)", "bond_dissociation_enthalpy_kcal_per_mol": 101.7}
{"bond": "C-H", "radicals_formed": "CCNC(=O)C[C](C)C + [H] (hydrogen atom)", "bond_dissociation_enthalpy_kcal_per_mol": 97.1}
{"bond": "C-N", "radicals_formed": "CC[NH] + CC(C)C[C]=O", "bond_dissociation_enthalpy_kcal_per_mol": 96.7}
{"bond": "C-N", "radicals_formed": "[CH2]C (ethyl radical) + CC(C)CC([NH])=O", "bond_dissociation_enthalpy_kcal_per_mol": 95.9}
{"bond": "C-H", "radicals_formed": "CCNC(=O)[CH]C(C)C + [H] (hydrogen atom)", "bond_dissociation_enthalpy_kcal_per_mol": 94.9}
{"bond": "C-H", "radicals_formed": "C[CH]NC(=O)CC(C)C + [H] (hydrogen atom)", "bond_dissociation_enthalpy_kcal_per_mol": 93.0}
{"bond": "C-C", "radicals_formed": "C[CH]CC(=O)NCC + [CH3] (methyl radical)", "bond_dissociation_enthalpy_kcal_per_mol": 89.2}
{"bond": "C-C", "radicals_formed": "CCN[C]=O + [CH2]C(C)C", "bond_dissociation_enthalpy_kcal_per_mol": 88.3}
{"bond": "C-C", "radicals_formed": "[CH2]C(=O)NCC + C[CH]C (isopropyl radical)", "bond_dissociation_enthalpy_kcal_per_mol": 85.1}
{"bond": "C-C", "radicals_formed": "[CH3] (methyl radical) + [CH2]NC(=O)CC(C)C", "bond_dissociation_enthalpy_kcal_per_mol": 83.7}

C#CCNCN(C)C:

{"bond": "C-H", "radicals_formed": "[C]#CCNCN(C)C + [H] (hydrogen atom)", "bond_dissociation_enthalpy_kcal_per_mol": 132.4}
{"bond": "C-C", "radicals_formed": "[C]#C + [CH2]NCN(C)C", "bond_dissociation_enthalpy_kcal_per_mol": 117.2}
{"bond": "N-H", "radicals_formed": "C#CC[N]CN(C)C + [H] (hydrogen atom)", "bond_dissociation_enthalpy_kcal_per_mol": 97.5}
{"bond": "C-H", "radicals_formed": "C#CCN[CH]N(C)C + [H] (hydrogen atom)", "bond_dissociation_enthalpy_kcal_per_mol": 92.6}
{"bond": "C-H", "radicals_formed": "C#CCNCN([CH2])C + [H] (hydrogen atom)", "bond_dissociation_enthalpy_kcal_per_mol": 92.3}
{"bond": "C-H", "radicals_formed": "C#C[CH]NCN(C)C + [H] (hydrogen atom)", "bond_dissociation_enthalpy_kcal_per_mol": 81.9}
{"bond": "C-N", "radicals_formed": "C#CCNC[N]C + [CH3] (methyl radical)", "bond_dissociation_enthalpy_kcal_per_mol": 79.7}
{"bond": "C-N", "radicals_formed": "C#CC[NH] + [CH2]N(C)C", "bond_dissociation_enthalpy_kcal_per_mol": 79.0}
{"bond": "C-N", "radicals_formed": "C#CCN[CH2] + C[N]C", "bond_dissociation_enthalpy_kcal_per_mol": 76.2}
{"bond": "C-N", "radicals_formed": "C#C[CH2] + CN(C)C[NH]", "bond_dissociation_enthalpy_kcal_per_mol": 71.6}

O=C(OCO)C(O)Br:

{"bond": "O-H", "radicals_formed": "[O]C(Br)C(=O)OCO + [H] (hydrogen atom)", "bond_dissociation_enthalpy_kcal_per_mol": 111.3}
{"bond": "O-H", "radicals_formed": "[O]COC(=O)C(O)Br + [H] (hydrogen atom)", "bond_dissociation_enthalpy_kcal_per_mol": 107.5}
{"bond": "C-O", "radicals_formed": "[CH2]OC(=O)C(O)Br + [OH] (hydroxyl radical)", "bond_dissociation_enthalpy_kcal_per_mol": 100.9}
{"bond": "C-O", "radicals_formed": "O=[C]C(O)Br + [O]CO", "bond_dissociation_enthalpy_kcal_per_mol": 100.9}
{"bond": "C-H", "radicals_formed": "O=C(O[CH]O)C(O)Br + [H] (hydrogen atom)", "bond_dissociation_enthalpy_kcal_per_mol": 100.7}
{"bond": "C-O", "radicals_formed": "O=C([CH]Br)OCO + [OH] (hydroxyl radical)", "bond_dissociation_enthalpy_kcal_per_mol": 91.3}
{"bond": "C-H", "radicals_formed": "O=C(OCO)[C](O)Br + [H] (hydrogen atom)", "bond_dissociation_enthalpy_kcal_per_mol": 89.9}
{"bond": "C-C", "radicals_formed": "O=[C]OCO + O[CH]Br", "bond_dissociation_enthalpy_kcal_per_mol": 89.4}
{"bond": "C-Br", "radicals_formed": "O=C([CH]O)OCO + [Br] (bromine atom)", "bond_dissociation_enthalpy_kcal_per_mol": 54.9}